## Dissociation curves (computed, isolated molecules, molecules kept rigid in the shapes that they have in contact, zero with the same shapes far apart, ±0.1 kcal/mol)

### COCCCBr and CBr (bromomethane), Br···Br

| distance (Å) | interaction energy (kcal/mol) |
| --- | --- |
| 3.92 | -2.9 |
| 4.12 | -3.8 |
| 4.32 | -4.0 |
| 4.52 | -3.8 |
| 4.72 | -3.5 |
| 5.02 | -3.0 |
| 5.32 | -2.4 |
| 5.82 | -1.7 |
| 6.32 | -1.1 |
| 7.32 | -0.5 |
| 8.32 | -0.2 |
| 10.32 | 0.0 |

### CC[C@@H](N)Cl and C=O (formaldehyde), Cl···C

| distance (Å) | interaction energy (kcal/mol) |
| --- | --- |
| 3.34 | -2.9 |
| 3.54 | -5.2 |
| 3.74 | -5.8 |
| 3.94 | -5.5 |
| 4.14 | -4.8 |
| 4.44 | -3.7 |
| 4.74 | -2.8 |
| 5.24 | -1.7 |
| 5.74 | -1.0 |
| 6.74 | -0.5 |
| 7.74 | -0.2 |
| 9.74 | -0.1 |

### CC(CO)CO and CO (methanol), O···H

| distance (Å) | interaction energy (kcal/mol) |
| --- | --- |
| 1.50 | -1.7 |
| 1.70 | -5.6 |
| 1.90 | -6.4 |
| 2.10 | -6.0 |
| 2.30 | -5.2 |
| 2.60 | -3.9 |
| 2.90 | -2.8 |
| 3.40 | -1.7 |
| 3.90 | -1.0 |
| 4.90 | -0.4 |
| 5.90 | -0.2 |
| 7.90 | -0.1 |